# Conformers of CC(=O)[C@H](N)CF, computed (isolated molecules, atoms numbered as in the SMILES, hydrogens last, machine-learned potential, ±0.4 kJ/mol)

conformer,shape,relative energy (kJ/mol)
1,C1-C2-C4-N5 172°; C2-C4-N5-H12 -70°; C2-C4-C6-F7 58°,0.0
2,C1-C2-C4-N5 -152°; C2-C4-N5-H12 82°; C2-C4-C6-F7 -57°,0.3
3,C1-C2-C4-N5 -58°; C2-C4-N5-H12 -69°; C2-C4-C6-F7 -178°,2.9
4,C1-C2-C4-N5 -145°; C2-C4-N5-H12 -42°; C2-C4-C6-F7 -63°,3.4
5,C1-C2-C4-N5 167°; C2-C4-N5-H12 156°; C2-C4-C6-F7 -175°,5.0